Computed isomers (gas phase, 298.15 K)

**C6H12O2 (±0.18 kcal/mol)**

isomer: relative enthalpy (kcal/mol)
CO[C@H]1CCC[C@H]1O: 0.0
CO[C@H]1CCC[C@@H]1O: 0.8

**C12H16O (±0.6 kcal/mol)**

Cc1cccc(C(=O)CC(C)C)c1: 0.0
CCC(=O)c1cccc(C(C)C)c1: 0.2
CCCC(=O)c1cccc(CC)c1: 1.6
COC[C@H](c1ccccc1)C1CC1: 39.9

**C15H19NOS (±0.3 kcal/mol)**

C(/C=C/[C@H]1CC[C@H]2CSCC[C@@H]21)=C\c1ncco1: 0.0
C(/C=C/[C@H]1CC[C@@H]2CSCC[C@H]21)=C\c1ncco1: 2.1
C(/C=C/[C@H]1CC[C@H]2CSCC[C@H]21)=C\c1ncco1: 5.1
C(/C=C\[C@H]1CC[C@H]2CSCC[C@H]21)=C/c1ncco1: 5.7

**C13H21NO2 (±0.3 kcal/mol)**

CC(=O)[C@]12CCC[C@H]3NCCC[C@@]31OCC2: 0.0
CC(=O)[C@]12CCC[C@@H]3NCCC[C@@]31OCC2: 4.4
CC(=O)[C@]12CCC[C@H]3NCCC[C@]31OCC2: 7.8
CC(=O)[C@]12CCC[C@@H]3NCCC[C@]31OCC2: 27.6

**C6H9NO3S (±0.2 kcal/mol)**

O=C1CC[C@H]([N+](=O)[O-])C[C@H]1S: 0.0
O=C1CC[C@H]([N+](=O)[O-])C[C@@H]1S: 0.7

**C11H13O2P (±0.2 kcal/mol)**

C=C/C=C(\C(=O)c1ccco1)P(C)C: 0.0
C=C/C=C(/C(=O)c1ccco1)P(C)C: 0.2

**C8H12O4 (±0.2 kcal/mol)**

COC(=O)[C@H]1CCC[C@@H]1C(=O)O: 0.0
COC(=O)[C@H]1CCC[C@H]1C(=O)O: 1.2

**C15H14ClN (±0.3 kcal/mol)**

Clc1ccc([C@H]2N[C@@H]2Cc2ccccc2)cc1: 0.0
Clc1ccc([C@H]2N[C@H]2Cc2ccccc2)cc1: 2.6